**Conformers, computed (gas phase, atoms numbered as in the SMILES, hydrogens last, machine-learned potential, ±0.1 kcal/mol)**

**OCO[SiH2][SiH3]**

conformer,shape,energy above the lowest (kcal/mol)
1,H6-O1-C2-O3 67°; O1-C2-O3-Si4 65°; C2-O3-Si4-Si5 -55°,0.00
2,H6-O1-C2-O3 -67°; O1-C2-O3-Si4 -52°; C2-O3-Si4-Si5 -44°,0.53
3,H6-O1-C2-O3 89°; O1-C2-O3-Si4 -65°; C2-O3-Si4-Si5 65°,1.98
4,H6-O1-C2-O3 62°; O1-C2-O3-Si4 175°; C2-O3-Si4-Si5 -176°,2.08
5,H6-O1-C2-O3 73°; O1-C2-O3-Si4 -80°; C2-O3-Si4-Si5 172°,2.12

**OCO[SiH3]**

conformer,shape,energy above the lowest (kcal/mol)
1,H5-O1-C2-O3 67°; O1-C2-O3-Si4 57°,0.00
2,H5-O1-C2-O3 -62°; O1-C2-O3-Si4 -174°,1.95

**OC[SiH2]OCc1ccc(Cl)cc1**

conformer,shape,energy above the lowest (kcal/mol)
1,H13-O1-C2-Si3 69°; O1-C2-Si3-O4 -71°; C2-Si3-O4-C5 74°; Si3-O4-C5-C6 -85°; O4-C5-C6-C7 141°,0.00
2,H13-O1-C2-Si3 177°; O1-C2-Si3-O4 66°; C2-Si3-O4-C5 -60°; Si3-O4-C5-C6 -65°; O4-C5-C6-C7 101°,0.11
3,H13-O1-C2-Si3 176°; O1-C2-Si3-O4 -63°; C2-Si3-O4-C5 -72°; Si3-O4-C5-C6 73°; O4-C5-C6-C7 -136°,0.47
4,H13-O1-C2-Si3 -179°; O1-C2-Si3-O4 -62°; C2-Si3-O4-C5 69°; Si3-O4-C5-C6 164°; O4-C5-C6-C7 -8°,0.62
5,H13-O1-C2-Si3 -61°; O1-C2-Si3-O4 -75°; C2-Si3-O4-C5 47°; Si3-O4-C5-C6 -99°; O4-C5-C6-C7 -67°,0.89

**OC[SiH2]OCc1ccccc1**

conformer,shape,energy above the lowest (kcal/mol)
1,H12-O1-C2-Si3 -65°; O1-C2-Si3-O4 55°; C2-Si3-O4-C5 60°; Si3-O4-C5-C6 -85°; O4-C5-C6-C7 -53°,0.00
2,H12-O1-C2-Si3 178°; O1-C2-Si3-O4 65°; C2-Si3-O4-C5 -62°; Si3-O4-C5-C6 -65°; O4-C5-C6-C7 -76°,0.91
3,H12-O1-C2-Si3 -175°; O1-C2-Si3-O4 -171°; C2-Si3-O4-C5 -76°; Si3-O4-C5-C6 67°; O4-C5-C6-C7 55°,1.00
4,H12-O1-C2-Si3 -176°; O1-C2-Si3-O4 70°; C2-Si3-O4-C5 -52°; Si3-O4-C5-C6 102°; O4-C5-C6-C7 51°,1.22
5,H12-O1-C2-Si3 -179°; O1-C2-Si3-O4 -63°; C2-Si3-O4-C5 70°; Si3-O4-C5-C6 163°; O4-C5-C6-C7 -7°,1.40

**O[SiH2]OCCl**

conformer,shape,energy above the lowest (kcal/mol)
1,H6-O1-Si2-O3 57°; O1-Si2-O3-C4 -89°; Si2-O3-C4-Cl5 63°,0.00
2,H6-O1-Si2-O3 72°; O1-Si2-O3-C4 52°; Si2-O3-C4-Cl5 70°,1.06
3,H6-O1-Si2-O3 63°; O1-Si2-O3-C4 -170°; Si2-O3-C4-Cl5 79°,2.44

**SCO[SiH2][C@H]1CO1**

conformer,shape,energy above the lowest (kcal/mol)
1,H8-S1-C2-O3 -69°; S1-C2-O3-Si4 -62°; C2-O3-Si4-C5 91°; O3-Si4-C5-C6 101°,0.00
2,H8-S1-C2-O3 69°; S1-C2-O3-Si4 77°; C2-O3-Si4-C5 -67°; O3-Si4-C5-C6 109°,0.23
3,H8-S1-C2-O3 70°; S1-C2-O3-Si4 175°; C2-O3-Si4-C5 -76°; O3-Si4-C5-C6 -21°,1.17
4,H8-S1-C2-O3 -71°; S1-C2-O3-Si4 179°; C2-O3-Si4-C5 61°; O3-Si4-C5-C6 -133°,1.35
5,H8-S1-C2-O3 72°; S1-C2-O3-Si4 166°; C2-O3-Si4-C5 62°; O3-Si4-C5-C6 -132°,1.38